Computed positions (Å), relaxed molecules. Atoms in the order of the SMILES, hydrogens last

10
C3H5NS
C 0.283 -1.622 0.704
S -1.091 -0.526 0.300
C -0.211 0.655 -0.673
C -0.434 2.073 -0.506
N 0.639 1.736 0.047
H 1.055 -1.071 1.235
H -0.111 -2.404 1.347
H 0.695 -2.073 -0.197
H 0.219 0.283 -1.594
H -1.041 2.950 -0.662

Bonds of each atom but hydrogen, with their lengths:
C1: S2 1.803, H6 1.087, H7 1.086, H8 1.089
S2: C1 1.803, C3 1.765
C3: S2 1.765, C4 1.445, N5 1.552, H9 1.082
C4: C3 1.445, N5 1.253, H10 1.078
N5: C3 1.552, C4 1.253

Double bond: C4=N5

SMILES: CS[C@H]1C=N1

30
C13H13F3O
C 1.325 1.866 5.087
C 0.888 1.559 3.727
C 0.545 1.331 2.592
C 0.079 0.995 1.244
C -1.434 0.763 1.275
O -1.789 -0.335 2.092
C 0.845 -0.233 0.708
C 0.464 -0.572 -0.704
C -0.512 -1.533 -0.971
C -0.888 -1.823 -2.275
C -0.284 -1.151 -3.331
C -0.718 -1.424 -4.740
F 0.281 -1.252 -5.613
F -1.709 -0.603 -5.122
F -1.171 -2.672 -4.893
C 0.690 -0.189 -3.085
C 1.058 0.094 -1.777
H 0.610 2.518 5.584
H 1.424 0.955 5.676
H 2.291 2.367 5.073
H 0.267 1.842 0.578
H -1.929 1.679 1.609
H -1.792 0.526 0.275
H -1.459 -0.149 2.976
H 0.639 -1.076 1.365
H 1.913 -0.021 0.766
H -0.984 -2.049 -0.144
H -1.641 -2.572 -2.472
H 1.163 0.325 -3.910
H 1.825 0.833 -1.586

Bonds of each atom but hydrogen, with their lengths:
C1: C2 1.461, H18 1.088, H19 1.089, H20 1.088
C2: C1 1.461, C3 1.207
C3: C2 1.207, C4 1.465
C4: C3 1.465, C5 1.531, C7 1.543, H21 1.094
C5: C4 1.531, O6 1.414, H22 1.093, H23 1.088
O6: C5 1.414, H24 0.962
C7: C4 1.543, C8 1.501, H25 1.088, H26 1.090
C8: C7 1.501, C9 1.395, C17 1.396
C9: C8 1.395, C10 1.388, H27 1.083
C10: C9 1.388, C11 1.390, H28 1.080
C11: C10 1.390, C12 1.499, C16 1.391
C12: C11 1.499, F13 1.338, F14 1.342, F15 1.336
F13: C12 1.338
F14: C12 1.342
F15: C12 1.336
C16: C11 1.391, C17 1.388, H29 1.081
C17: C8 1.396, C16 1.388, H30 1.082

Triple bond: C2#C3
Aromatic bonds: C8:C9, C8:C17, C9:C10, C10:C11, C11:C16, C16:C17

C4 [C@H]: H21, C5, C7 anticlockwise seen from C3

SMILES: CC#C[C@H](CO)Cc1ccc(C(F)(F)F)cc1

33
C11H20O2
C -3.138 1.450 1.183
C -2.352 0.989 0.211
C -1.646 -0.332 0.251
O -0.238 -0.134 0.179
C 0.305 0.411 1.358
C 1.787 0.548 1.227
C 2.496 0.191 0.157
C 3.976 0.381 0.036
C 4.300 1.540 -0.900
O 3.811 2.771 -0.403
C -2.028 -1.241 -0.915
C -3.528 -1.503 -0.927
C -1.256 -2.552 -0.850
H -3.628 2.410 1.109
H -3.315 0.869 2.079
H -2.177 1.584 -0.679
H -1.891 -0.844 1.194
H 0.070 -0.240 2.213
H -0.141 1.389 1.577
H 2.293 0.959 2.096
H 1.971 -0.215 -0.701
H 4.442 -0.526 -0.357
H 4.412 0.588 1.014
H 3.892 1.337 -1.896
H 5.377 1.659 -0.996
H 2.892 2.630 -0.158
H -1.751 -0.712 -1.832
H -4.105 -0.586 -1.028
H -3.788 -2.164 -1.754
H -3.837 -1.992 -0.001
H -1.503 -3.091 0.067
H -0.183 -2.383 -0.865
H -1.520 -3.191 -1.692

Bonds of each atom but hydrogen, with their lengths:
C1: C2 1.332, H14 1.080, H15 1.082
C2: C1 1.332, C3 1.498, H16 1.085
C3: C2 1.498, O4 1.424, C11 1.527, H17 1.101
O4: C3 1.424, C5 1.408
C5: O4 1.408, C6 1.494, H18 1.100, H19 1.097
C6: C5 1.494, C7 1.332, H20 1.086
C7: C6 1.332, C8 1.497, H21 1.085
C8: C7 1.497, C9 1.525, H22 1.093, H23 1.091
C9: C8 1.525, O10 1.415, H24 1.095, H25 1.088
O10: C9 1.415, H26 0.961
C11: C3 1.527, C12 1.523, C13 1.523, H27 1.094
C12: C11 1.523, H28 1.088, H29 1.090, H30 1.092
C13: C11 1.523, H31 1.092, H32 1.086, H33 1.089

Double bonds: C1=C2, C6=C7

C3 [C@H]: H17, O4, C11 anticlockwise seen from C2
C6=C7 E: C5 and C8 on opposite sides

SMILES: C=C[C@H](OC/C=C/CCO)C(C)C